# Geometry and vibrations (computed, isolated molecules, Å, at the energy minimum)

## CC(C)(CCO[C@H]1CCC[C@H](C=O)C1)NN, C12H24N2O2

40
CC(C)(CCO[C@H]1CCC[C@H](C=O)C1)NN
H 4.669 1.069 -0.567
H 2.475 3.270 -0.126
H 2.035 -0.929 1.037
H 2.004 2.771 -1.607
H -4.360 1.022 0.048
H -2.839 -0.712 -0.824
H 2.657 -1.962 -0.240
H -0.336 1.573 1.486
H -1.998 1.649 -0.359
C -3.569 0.615 0.681
H -2.437 -1.510 2.093
C 4.183 0.161 -0.214
H -1.805 -2.372 0.709
C 0.634 -1.402 -0.528
C -1.226 0.944 1.521
C -2.348 1.529 0.668
N 2.058 1.333 -0.172
H 4.729 -0.701 -0.598
H 3.291 0.856 -2.641
C 2.697 0.050 -2.213
H 3.110 -0.897 -2.564
C -4.411 -1.666 0.183
H 4.223 0.147 0.875
H -3.969 0.553 1.698
H -5.245 -1.277 -0.432
H -0.098 -0.863 1.753
C -3.187 -0.794 0.213
C 2.736 0.130 -0.685
H -1.550 0.895 2.564
H 0.303 -2.344 -0.080
C 2.041 -1.080 -0.046
N 2.561 2.521 -0.797
H -2.617 2.519 1.037
O -4.531 -2.711 0.777
O -0.309 -0.374 -0.241
H 1.677 0.138 -2.592
C -2.076 -1.379 1.070
H 0.618 -1.535 -1.608
C -0.858 -0.462 1.077
H 1.067 1.227 -0.354

Vibrational wavenumbers, cm⁻¹: 22, 36, 41, 69, 99, 131, 146, 158, 174, 226, 241, 251, 263, 271, 290, 306, 345, 364, 367, 385, 399, 422, 446, 474, 495, 505, 577, 641, 712, 734, 781, 813, 837, 861, 866, 880, 886, 903, 942, 948, 957, 968, 990, 1004, 1008, 1042, 1050, 1070, 1083, 1087, 1121, 1128, 1130, 1156, 1172, 1204, 1226, 1238, 1265, 1272, 1295, 1299, 1308, 1317, 1326, 1334, 1366, 1370, 1380, 1388, 1392, 1393, 1404, 1407, 1412, 1418, 1428, 1465, 1479, 1483, 1487, 1494, 1498, 1501, 1505, 1512, 1528, 1535, 1672, 1775, 2903, 3007, 3016, 3018, 3022, 3027, 3031, 3035, 3038, 3040, 3049, 3071, 3072, 3088, 3092, 3095, 3096, 3102, 3113, 3120, 3135, 3465, 3495, 3579
Zero-point energy: 226.4 kcal/mol
Entropy at 298.15 K (vibrations below 60 cm^-1 counted as 60): 553.3 J/(mol K)
Rotational constants (GHz): 1.083, 0.246, 0.222

## CC(C)(CCc1ccccc1)[C@H]1CCCC[C@H](CCO)CC1, C21H34O

56
CC(C)(CCc1ccccc1)[C@H]1CCCC[C@H](CCO)CC1
H 2.107 -3.646 4.239
H -1.291 -0.453 2.025
H -5.049 0.868 -4.199
C 2.139 -0.782 2.230
C 0.338 1.537 0.929
H 0.240 1.010 -1.099
H 1.582 -3.607 2.564
C -3.998 1.066 -4.040
C -1.447 -1.054 1.128
C -1.299 1.555 -3.641
H -2.080 1.550 -1.016
H 1.217 -0.367 2.646
C 2.605 1.778 2.168
H 0.073 1.144 1.912
C -1.163 -0.250 -0.149
H 3.872 0.268 2.947
H 2.311 0.165 -0.476
O 0.426 -2.588 3.952
C 1.838 -1.419 0.872
H -2.310 -1.627 -1.326
H 1.083 -2.196 0.981
H -0.649 -2.110 -1.106
C -1.284 -1.246 -1.323
H 2.051 1.891 3.106
H -3.226 0.334 -0.461
H -0.022 -2.106 3.254
C 1.701 2.242 1.026
C 1.696 -3.000 3.466
C -3.175 0.068 -3.533
C -3.474 2.320 -4.343
C 2.643 -1.837 3.221
H 1.521 3.307 1.184
H -0.839 -1.955 1.190
C -2.271 0.812 -0.238
C 1.452 -0.474 -0.266
C 3.167 0.358 2.116
H -0.979 -1.648 -3.391
H -2.380 1.337 0.711
H -4.114 3.098 -4.731
H 1.336 -1.086 -1.162
H -0.245 1.749 -3.487
H -0.415 2.290 0.702
C -0.930 -0.771 -2.739
C -2.119 2.559 -4.148
H 3.596 -2.238 2.861
H -2.491 -1.371 1.131
H 2.233 2.172 0.074
C 0.225 0.450 -0.155
C -1.816 0.303 -3.315
H -1.699 3.527 -4.388
H 3.763 0.225 1.208
H -3.593 -0.903 -3.300
H 2.841 -1.347 4.177
H 0.103 -0.427 -2.774
H 3.449 2.469 2.231
H 2.748 -1.942 0.554

Vibrational wavenumbers, cm⁻¹: 19, 36, 46, 58, 60, 77, 94, 124, 166, 173, 193, 196, 219, 246, 256, 265, 280, 287, 306, 318, 336, 337, 351, 355, 369, 391, 412, 423, 431, 453, 479, 486, 502, 519, 544, 582, 615, 629, 695, 710, 743, 752, 770, 788, 818, 829, 843, 859, 865, 882, 899, 913, 929, 934, 955, 961, 971, 983, 987, 1004, 1010, 1015, 1019, 1030, 1042, 1048, 1058, 1065, 1095, 1097, 1105, 1122, 1130, 1134, 1151, 1157, 1167, 1173, 1186, 1199, 1205, 1226, 1235, 1242, 1249, 1255, 1278, 1290, 1297, 1302, 1315, 1331, 1336, 1347, 1352, 1355, 1378, 1381, 1385, 1388, 1390, 1392, 1396, 1400, 1401, 1406, 1413, 1419, 1422, 1426, 1476, 1477, 1485, 1486, 1489, 1493, 1496, 1496, 1499, 1501, 1511, 1517, 1519, 1522, 1525, 1533, 1631, 1653, 2984, 3002, 3006, 3009, 3012, 3013, 3021, 3024, 3029, 3030, 3033, 3039, 3046, 3051, 3052, 3054, 3057, 3066, 3070, 3072, 3087, 3088, 3090, 3098, 3101, 3104, 3123, 3125, 3164, 3166, 3184, 3193, 3206, 3834
Zero-point energy: 322.3 kcal/mol
Entropy at 298.15 K (vibrations below 60 cm^-1 counted as 60): 642.0 J/(mol K)
Rotational constants (GHz): 0.558, 0.139, 0.126